Bond dissociation enthalpies, computed (isolated molecules, 298.15 K, ±0.5 kcal/mol)

2-azidocarbonylpyridine, [N-]=[N+]=NC(=O)c1ccccn1

| bond | radicals formed | bond dissociation enthalpy (kcal/mol) |
| --- | --- | --- |
| C-H | [N-]=[N+]=NC(=O)c1[c]cccn1 + hydrogen atom, [H] | 114.9 |
| C-H | [N-]=[N+]=NC(=O)c1cc[c]cn1 + hydrogen atom, [H] | 113.6 |
| C-H | [N-]=[N+]=NC(=O)c1c[c]ccn1 + hydrogen atom, [H] | 112.5 |
| C-H | [N-]=[N+]=NC(=O)c1ccc[c]n1 + hydrogen atom, [H] | 107.8 |
| C-C | [N-]=[N+]=N[C]=O + [c]1ccccn1 | 97.0 |
| C-N | [N]=[N+]=[N-] + O=[C]c1ccccn1 | 79.1 |

[N-]=[N+]=NC(=O)c1ncccc1Br

| bond | radicals formed | bond dissociation enthalpy (kcal/mol) |
| --- | --- | --- |
| C-H | [N-]=[N+]=NC(=O)c1ncc[c]c1Br + hydrogen atom, [H] | 113.7 |
| C-H | [N-]=[N+]=NC(=O)c1nc[c]cc1Br + hydrogen atom, [H] | 113.5 |
| C-H | [N-]=[N+]=NC(=O)c1n[c]ccc1Br + hydrogen atom, [H] | 108.4 |
| C-C | [N-]=[N+]=N[C]=O + Brc1[c]nccc1 | 93.0 |
| C-Br | [N-]=[N+]=NC(=O)c1[c]cccn1 + bromine atom, [Br] | 78.3 |
| C-N | [N]=[N+]=[N-] + O=[C]c1ncccc1Br | 76.4 |

[N-]=[N+]=NC(=O)c1ncccc1O

| bond | radicals formed | bond dissociation enthalpy (kcal/mol) |
| --- | --- | --- |
| C-O | [N-]=[N+]=NC(=O)c1[c]cccn1 + hydroxyl radical, [OH] | 119.1 |
| C-H | [N-]=[N+]=NC(=O)c1ncc[c]c1O + hydrogen atom, [H] | 114.8 |
| C-H | [N-]=[N+]=NC(=O)c1nc[c]cc1O + hydrogen atom, [H] | 112.9 |
| C-H | [N-]=[N+]=NC(=O)c1n[c]ccc1O + hydrogen atom, [H] | 108.4 |
| C-C | [N-]=[N+]=N[C]=O + Oc1[c]nccc1 | 101.9 |
| O-H | [N-]=[N+]=NC(=O)c1ncccc1[O] + hydrogen atom, [H] | 100.4 |
| C-N | [N]=[N+]=[N-] + O=[C]c1ncccc1O | 80.8 |

2-azidopyridine, [N-]=[N+]=Nc1ccccn1

| bond | radicals formed | bond dissociation enthalpy (kcal/mol) |
| --- | --- | --- |
| C-H | [N-]=[N+]=Nc1[c]cccn1 + hydrogen atom, [H] | 114.9 |
| C-H | [N-]=[N+]=Nc1cc[c]cn1 + hydrogen atom, [H] | 114.6 |
| C-H | [N-]=[N+]=Nc1c[c]ccn1 + hydrogen atom, [H] | 112.6 |
| C-H | [N-]=[N+]=Nc1ccc[c]n1 + hydrogen atom, [H] | 108.4 |
| C-N | [N]=[N+]=[N-] + [c]1ccccn1 | 88.3 |

[N-]=[N+]=Nc1ncccc1Cc1ccccc1

| bond | radicals formed | bond dissociation enthalpy (kcal/mol) |
| --- | --- | --- |
| C-H | [N-]=[N+]=Nc1nc[c]cc1Cc1ccccc1 + hydrogen atom, [H] | 114.2 |
| C-H | [N-]=[N+]=Nc1ncccc1Cc1cc[c]cc1 + hydrogen atom, [H] | 112.9 |
| C-H | [N-]=[N+]=Nc1ncc[c]c1Cc1ccccc1 + hydrogen atom, [H] | 112.9 |
| C-H | [N-]=[N+]=Nc1ncccc1Cc1[c]cccc1 + hydrogen atom, [H] | 112.7 |
| C-H | [N-]=[N+]=Nc1ncccc1Cc1c[c]ccc1 + hydrogen atom, [H] | 112.6 |
| C-H | [N-]=[N+]=Nc1n[c]ccc1Cc1ccccc1 + hydrogen atom, [H] | 108.8 |
| C-C | [N-]=[N+]=Nc1[c]cccn1 + benzyl radical, [CH2]c1ccccc1 | 93.8 |
| C-C | [CH2]c1cccnc1N=[N+]=[N-] + phenyl radical, [c]1ccccc1 | 90.8 |
| C-N | [N]=[N+]=[N-] + [c]1ncccc1Cc1ccccc1 | 88.6 |
| C-H | [N-]=[N+]=Nc1ncccc1[CH]c1ccccc1 + hydrogen atom, [H] | 83.5 |

3-silylpyridine, [SiH3]c1cccnc1

| bond | radicals formed | bond dissociation enthalpy (kcal/mol) |
| --- | --- | --- |
| C-H | [SiH3]c1c[c]cnc1 + hydrogen atom, [H] | 113.0 |
| C-H | [SiH3]c1[c]ccnc1 + hydrogen atom, [H] | 110.3 |
| C-H | [SiH3]c1cc[c]nc1 + hydrogen atom, [H] | 107.0 |
| C-H | [SiH3]c1[c]nccc1 + hydrogen atom, [H] | 106.4 |
| C-Si | [SiH3] + [c]1cccnc1 | 98.3 |
| Si-H | [SiH2]c1cccnc1 + hydrogen atom, [H] | 90.3 |

[SiH3]c1cccnc1CCl

| bond | radicals formed | bond dissociation enthalpy (kcal/mol) |
| --- | --- | --- |
| C-H | [SiH3]c1c[c]cnc1CCl + hydrogen atom, [H] | 113.5 |
| C-H | [SiH3]c1[c]ccnc1CCl + hydrogen atom, [H] | 110.8 |
| C-H | [SiH3]c1cc[c]nc1CCl + hydrogen atom, [H] | 107.6 |
| C-Si | [SiH3] + ClCc1[c]cccn1 | 99.0 |
| C-C | [SiH3]c1[c]nccc1 + [CH2]Cl | 96.2 |
| Si-H | [SiH2]c1cccnc1CCl + hydrogen atom, [H] | 90.3 |
| C-H | [SiH3]c1cccnc1[CH]Cl + hydrogen atom, [H] | 88.6 |
| C-Cl | [CH2]c1ncccc1[SiH3] + chlorine atom, [Cl] | 72.3 |

2-phenylpyridine, c1ccc(-c2ccccn2)cc1

| bond | radicals formed | bond dissociation enthalpy (kcal/mol) |
| --- | --- | --- |
| C-C | phenyl radical, [c]1ccccc1 + [c]1ccccn1 | 114.0 |
| C-H | [c]1ccc(-c2ccccc2)nc1 + hydrogen atom, [H] | 113.7 |
| C-H | [c]1ccc(-c2ccccn2)cc1 + hydrogen atom, [H] | 112.9 |
| C-H | [c]1cccc(-c2ccccn2)c1 + hydrogen atom, [H] | 112.5 |
| C-H | [c]1ccnc(-c2ccccc2)c1 + hydrogen atom, [H] | 111.9 |
| C-H | [c]1cccnc1-c1ccccc1 + hydrogen atom, [H] | 111.6 |
| C-H | [c]1ccccc1-c1ccccn1 + hydrogen atom, [H] | 111.3 |
| C-H | [c]1cccc(-c2ccccc2)n1 + hydrogen atom, [H] | 106.8 |